# Tautomers (calculated, isolated molecules, 298.15 K, ±1.4 kJ/mol)

{"tautomer_a": "C=C(N)C1CC1", "tautomer_b": "CC(=N)C1CC1", "delta_h_a_to_b_kj_per_mol": -25.2, "delta_g_a_to_b_kj_per_mol": -25.7}
{"tautomer_a": "CC(N)=C1CC1", "tautomer_b": "CC(=N)C1CC1", "delta_h_a_to_b_kj_per_mol": -60.2, "delta_g_a_to_b_kj_per_mol": -58.8}
{"tautomer_a": "C=C(N)C1CCC1", "tautomer_b": "CC(=N)C1CCC1", "delta_h_a_to_b_kj_per_mol": -17.4, "delta_g_a_to_b_kj_per_mol": -18.7}
{"tautomer_a": "CC(N)=C1CCC1", "tautomer_b": "CC(=N)C1CCC1", "delta_h_a_to_b_kj_per_mol": -17.2, "delta_g_a_to_b_kj_per_mol": -14.6}
{"tautomer_a": "C=C(N)C=O", "tautomer_b": "CC(=N)C=O", "delta_h_a_to_b_kj_per_mol": 4.2, "delta_g_a_to_b_kj_per_mol": 1.5}
{"tautomer_a": "C=C(N)CC#N", "tautomer_b": "CC(=N)CC#N", "delta_h_a_to_b_kj_per_mol": -13.5, "delta_g_a_to_b_kj_per_mol": -15.2}
{"tautomer_a": "CC(N)=CC#N", "tautomer_b": "CC(=N)CC#N", "delta_h_a_to_b_kj_per_mol": 23.3, "delta_g_a_to_b_kj_per_mol": 22.3}
{"tautomer_a": "CC(N)=CC(=O)O", "tautomer_b": "CC(=N)CC(=O)O", "delta_h_a_to_b_kj_per_mol": 30.4, "delta_g_a_to_b_kj_per_mol": 31.4}
{"tautomer_a": "C=C(N)C=C(O)O", "tautomer_b": "CC(=N)CC(=O)O", "delta_h_a_to_b_kj_per_mol": -94.3, "delta_g_a_to_b_kj_per_mol": -97.5}
{"tautomer_a": "C=C(N)CC(=O)O", "tautomer_b": "CC(=N)CC(=O)O", "delta_h_a_to_b_kj_per_mol": -17.9, "delta_g_a_to_b_kj_per_mol": -18.9}
{"tautomer_a": "C=C(O)CC(C)=N", "tautomer_b": "CC(=N)CC(C)=O", "delta_h_a_to_b_kj_per_mol": -39.7, "delta_g_a_to_b_kj_per_mol": -44.0}
{"tautomer_a": "CC(=O)C=C(C)N", "tautomer_b": "CC(=N)CC(C)=O", "delta_h_a_to_b_kj_per_mol": 37.2, "delta_g_a_to_b_kj_per_mol": 38.0}
{"tautomer_a": "C=C(N)C=C(C)O", "tautomer_b": "CC(=N)CC(C)=O", "delta_h_a_to_b_kj_per_mol": -34.9, "delta_g_a_to_b_kj_per_mol": -40.4}
{"tautomer_a": "C=C(N)CC(=C)O", "tautomer_b": "CC(=N)CC(C)=O", "delta_h_a_to_b_kj_per_mol": -59.0, "delta_g_a_to_b_kj_per_mol": -63.3}